Computed electron affinities of radicals (gas phase, 298.15 K, from a machine-learned potential, ±0.5 kcal/mol):

radical: anion; electron affinity (kcal/mol)
- FC(F)(F)C1CN=N[N]1: FC(F)(F)C1CN=N[N-]1; 61.5
- FC(F)C1CN=N[N]1: FC(F)C1CN=N[N-]1; 58.1
- FCC1CN=N[N]1: FCC1CN=N[N-]1; 54.7